Computed isomers (isolated molecules, 298.15 K, machine-learned potential, ±0.5 kcal/mol)

C4H3N3O:

isomer: enthalpy above the lowest of these (kcal/mol)
N#Cc1cc(O)n[nH]1: 0.0
N#CCC(=O)C=[N+]=[N-]: 21.1
[N-]=[N+]=Nc1ccco1 (2-azidofuran): 38.6
N#CC[C@@H](C#N)N=O: 53.1
C#CCC(=O)N=[N+]=[N-]: 55.8

C10H13NOSi:

Nc1ccc(/C=C/C(=O)C[SiH3])cc1: 0.0
N#C[C@@](O)(C[SiH3])Cc1ccccc1: 1.0
Nc1ccc(CC(=O)/C=C\[SiH3])cc1: 5.7
N#C[C@@](O)([SiH3])CCc1ccccc1: 6.5
Nc1ccc([C@@H](C=O)/C=C/[SiH3])cc1: 12.8
COc1ccc(/N=C/C=C/[SiH3])cc1: 28.3